## Calculated geometry (isolated molecules, Å, at the energy minimum)

22
C7H12N2S
C 0.9529 -1.1589 -0.8457
H 1.0414 0.8440 3.8515
C 0.1684 -2.2661 -1.3900
N -0.8173 0.6051 -1.0159
C 1.6305 0.3956 3.0543
H 1.2324 0.9413 -1.0444
H -2.7911 0.7781 -1.6557
C -0.3669 1.1279 1.3802
S 1.3741 1.2938 1.5114
H 0.5565 0.1885 -2.4884
H -2.1581 -0.8749 -1.7749
H -1.6317 0.3691 -2.9161
H 0.8552 -1.1540 0.2392
H 2.0038 -1.3278 -1.0806
H -0.9086 1.3667 2.2863
H 2.6861 0.4797 3.3015
H -2.1991 0.9142 0.4644
N -0.4676 -3.1226 -1.8361
C 0.5147 0.2042 -1.4001
C -1.1304 0.8664 0.2962
C -1.9091 0.1828 -1.8803
H 1.3640 -0.6530 2.9431

Structure: CS/C=C\N(C)CCC#N

24
C7H13NO2S
C -1.4713 -0.9290 1.3205
C -0.8365 -1.8463 0.2762
O 0.0495 -1.6976 3.0269
C 0.2624 3.3009 -2.3571
H 1.7999 0.8235 -1.3899
H 1.2227 3.5487 -1.9105
H -2.4526 -1.3183 1.6032
C -0.6791 -0.8418 2.5961
H -0.3965 0.2679 4.0693
H -1.5936 -2.1088 -0.4624
O -0.9039 0.3150 3.2488
C -0.0127 -0.2942 -1.3601
C 0.8060 0.6839 -1.7940
H 1.6611 -2.0189 0.9226
H -0.5038 -2.7651 0.7568
S 0.3360 1.6826 -3.1553
H -1.0015 -0.3784 -1.7975
H 2.3597 -1.1655 -0.4679
N 0.2853 -1.2658 -0.4351
C 1.5493 -1.1658 0.2603
H 1.6302 -0.2488 0.8570
H -1.6289 0.0720 0.9207
H -0.5153 3.3193 -1.5975
H 0.0336 4.0307 -3.1309

Structure: CS/C=C/N(C)CCC(=O)O

24
C7H13NO2S
C 2.1671 2.5089 1.2323
H 3.2426 2.6284 1.1210
C -0.8777 0.1224 1.4443
C -0.2836 -0.4529 -2.4584
H 1.8181 3.1552 2.0350
H -2.9733 -1.1510 0.8048
H 0.0129 -2.3298 -0.5837
H -1.8526 0.3377 1.8659
H 0.8123 0.5869 -0.9622
O -1.1361 -1.2824 -2.6498
C 0.2487 -1.3462 -0.1818
C 0.6896 -0.4357 -1.3141
C 0.1371 0.8572 1.9563
C -2.1040 -1.7099 0.4655
H 1.6617 -0.7477 -1.7033
N -0.9403 -0.8429 0.4770
H 1.0672 -1.4551 0.5309
H -1.9753 -2.5786 1.1197
H -2.2872 -2.0516 -0.5499
H -0.1513 1.5756 2.7129
H -0.7262 0.4736 -4.0142
H 1.6714 2.7778 0.3020
S 1.8634 0.7794 1.6506
O -0.0846 0.5808 -3.3006

Structure: CS/C=C\N(C)CCC(=O)O

31
C12H17NS
C -1.4195 0.1836 0.8642
H -0.8040 1.0622 1.0115
C 2.6011 0.8254 0.1053
C -1.2360 0.5553 -1.6194
N 1.1010 -0.3432 -1.4038
H -3.5826 -2.9652 0.3347
H -2.0210 0.6663 -2.3710
C -1.7557 -0.2042 -0.4316
H 2.7584 -0.0231 0.7582
H 0.7568 -1.4528 0.3728
H -0.3308 -1.0989 -2.6788
H -2.9622 -2.2673 2.6279
H 3.3862 3.7388 2.2312
C -1.8497 -0.5547 1.9622
S 3.5613 2.2631 0.3858
H 1.7828 3.1237 1.7743
H 0.6472 -2.3498 -1.1486
C 1.7788 0.7592 -0.9629
C 1.1840 -1.5603 -0.6288
H -2.8161 -1.6538 -1.6072
H 1.6494 1.6434 -1.5776
H -1.5804 -0.2395 2.9608
H -0.9400 1.5591 -1.3094
H 0.2973 0.4824 -3.1250
C -0.0328 -0.1283 -2.2814
C 2.8262 2.8573 1.9257
C -2.5395 -1.3453 -0.6062
H 2.9061 2.0997 2.7021
C -2.9716 -2.0865 0.4874
C -2.6251 -1.6936 1.7764
H 2.2301 -1.8532 -0.5290

Structure: CS/C=C/N(C)CCc1ccccc1

31
C12H17NS
C 1.1771 0.7485 0.4530
H -2.7925 0.3362 1.5090
H 1.0187 4.5735 1.1064
C 0.0492 -1.4348 1.0440
H -0.0593 1.1565 -1.2475
H -1.1641 0.9693 1.7967
H -0.1584 3.5935 -0.8396
H 0.8856 -3.3096 -3.6235
C 0.4623 1.5875 -0.4019
H 0.0667 -2.4983 0.8048
C 1.8454 1.3145 1.5391
H 0.7074 -1.5912 -3.2029
S -0.5055 -3.0675 -1.7216
C 0.4025 2.9574 -0.1689
H 1.0133 -0.9656 -0.8112
H 0.2442 -1.3254 2.1116
H 2.3156 3.1063 2.6207
H -0.6056 -2.4489 -4.0451
C 1.7906 2.6838 1.7753
C -1.9124 -1.0195 -0.3989
C -1.7723 0.0622 1.7654
N -1.2759 -0.9022 0.8025
H 2.4130 0.6760 2.2050
C 1.0637 3.5093 0.9235
H -2.4082 -1.6903 -2.2874
H 2.1124 -1.1789 0.5431
H -2.7879 -0.3846 -0.4674
C 1.1590 -0.7380 0.2446
H -1.7820 -0.3829 2.7612
C 0.1853 -2.5408 -3.3038
C -1.6881 -1.7959 -1.4862

Structure: CS/C=C\N(C)CCc1ccccc1

26
C7H16N2S
C -0.8866 3.2042 -0.9095
H -1.6522 1.6522 1.1431
H 0.7806 2.0142 0.8651
S 1.1606 -3.1571 0.2810
C -1.6323 1.1945 0.1408
H 0.9049 0.2088 1.9096
H -2.6115 1.3257 -0.3157
C -0.3539 -4.0328 0.7255
H -1.8675 3.3294 -1.3638
H -0.3476 -4.9787 0.1880
C 0.9934 -0.4540 1.0561
N 1.1254 0.2359 -0.1201
N -0.6209 1.7915 -0.7128
H 1.9961 -1.1876 -1.3728
H 0.2875 -0.8946 -1.7090
C 1.2237 -0.4241 -1.4054
H -0.1407 3.6315 -1.5782
C 0.7113 1.6114 -0.1575
H -1.4438 0.1292 0.2550
C 1.0039 -1.7724 1.3489
H 1.4868 0.3266 -2.1482
H 1.3994 2.1749 -0.7918
H -0.8718 3.7709 0.0349
H 0.9615 -2.0125 2.4040
H -1.2292 -3.4557 0.4378
H -0.3772 -4.2314 1.7950

Structure: CS/C=C\N(C)CN(C)C